Electron affinities of radicals (calculated, gas phase, 298.15 K, ±0.5 kcal/mol)

| radical | anion | electron affinity (kcal/mol) |
| --- | --- | --- |
| O=C1[CH]CC([N+](=O)[O-])CC1F | O=C1[CH-]CC([N+](=O)[O-])CC1F | 58.8 |
| O=C1CCC([N+](=O)[O-])C[C]1F | O=C1CCC([N+](=O)[O-])C[C-]1F | 49.9 |
| O=C1[CH]CC([N+](=O)[O-])CC1O | O=C1[CH-]CC([N+](=O)[O-])CC1O | 59.4 |
| O=C1CCC([N+](=O)[O-])C[C]1O | O=C1CCC([N+](=O)[O-])C[C-]1O | 42.2 |
| [O]C1CC([N+](=O)[O-])CCC1=O | O=C1CCC([N+](=O)[O-])CC1[O-] | 68.8 |
| O=C1[CH]CC([N+](=O)[O-])CC1S | O=C1[CH-]CC([N+](=O)[O-])CC1S | 59.7 |
| O=C1CCC([N+](=O)[O-])C[C]1S | O=C1CCC([N+](=O)[O-])C[C-]1S | 49.7 |
| O=C1CCC([N+](=O)[O-])CC1[S] | O=C1CCC([N+](=O)[O-])CC1[S-] | 70.8 |
| O=C1[CH]CC([N+](=O)[O-])CC1c1ccccc1 | O=C1[CH-]CC([N+](=O)[O-])CC1c1ccccc1 | 54.3 |
| O=C1CCC([N+](=O)[O-])C[C]1c1ccccc1 | O=C1CCC([N+](=O)[O-])C[C-]1c1ccccc1 | 57.4 |
| O=C1[CH]CC(c2ccccc2)CC1Br | O=C1[CH-]CC(c2ccccc2)CC1Br | 49.3 |
| O=C1CCC(c2ccccc2)C[C]1Br | O=C1CCC(c2ccccc2)C[C-]1Br | 48.2 |
| O=C1[CH]CC(c2ccccc2)CC1C(F)(F)F | O=C1[CH-]CC(c2ccccc2)CC1C(F)(F)F | 49.2 |
| O=C1CCC(c2ccccc2)C[C]1C(F)(F)F | O=C1CCC(c2ccccc2)C[C-]1C(F)(F)F | 58.7 |